Reaction enthalpies from bond strengths (calculated, gas phase, 298.15 K, bond dissociation enthalpies in kJ/mol, ±2 kJ/mol):

CC(=O)OCNC(=O)OCC(=O)O + [H][H] → COC(=O)NCOC(C)=O + O=CO: ΔH -16.5 kJ/mol
  broken: C-C in CC(=O)OCNC(=O)OCC(=O)O 375.9, H-H in [H][H] 435.4
  formed: C-H in COC(=O)NCOC(C)=O 416.2, C-H in O=CO 411.6

CC(=O)OCNC(=O)OCCO + CCl → C + CC(=O)OCNC(=O)OC(Cl)CO: ΔH -34.6 kJ/mol
  broken: H-C in CC(=O)OCNC(=O)OCCO 407.8, C-Cl in CCl 349.7
  formed: H-C in C 438.0, C-Cl in CC(=O)OCNC(=O)OC(Cl)CO 354.1

CC(=O)OCNC(=O)OCCl + Br → ClCBr + CC(=O)OCNC(=O)O: ΔH -12.0 kJ/mol
  broken: C-O in CC(=O)OCNC(=O)OCCl 357.1, Br-H in Br 364.7
  formed: C-Br in ClCBr 270.5, O-H in CC(=O)OCNC(=O)O 463.3